## Reaction thermochemistry (calculated, isolated molecules, 298.15 K, ±3 kJ/mol)

| reaction | type | reaction enthalpy (kJ/mol) | Gibbs energy of reaction (kJ/mol) | log10 K |
| --- | --- | --- | --- | --- |
| COC(CCC#N)NCO -> COC(CCC#N)=NCO + [H][H] | reverse of the hydrogenation of the C=N bond | 65.1 | 28.5 | -5.0 |
| COC(CCC(N)=O)=NCO -> COC(CCC#N)=NCO + O | reverse of the addition of water to the C≡N bond | 73.7 | 28.4 | -5.0 |
| N#CCCC(=NCc1ccc(C#N)cc1)OCCl + Cl -> COC(CCC#N)=NCc1ccc(C#N)cc1 + ClCl | reverse of the chlorination of a saturated carbon | 121.7 | 118.3 | -20.7 |
| CN=C(CCC#N)OC + Cc1ccc(C#N)cc1 -> COC(CCC#N)=NCc1ccc(C#N)cc1 + C | reverse of the exchange of groups with methane | -17.3 | 1.0 | -0.2 |
| O=C(O)CCC(=NCF)OCCl + Cl -> COC(CCC(=O)O)=NCF + ClCl | reverse of the chlorination of a saturated carbon | 120.7 | 117.8 | -20.6 |
| COC(=O)CCC(=NCF)OC + O -> COC(CCC(=O)O)=NCF + CO | reverse of the esterification with methanol | 18.6 | 14.2 | -2.5 |